Bond dissociation enthalpies (computed, isolated molecules, 298.15 K, ±0.02 eV)

CC(=O)OCC(=O)C=CCCO

bond	radicals formed	bond dissociation enthalpy (eV)
C-C	[CH3] + O=[C]OCC(=O)C=CCCO	4.179
C-O	C[C]=O + [O]CC(=O)C=CCCO	4.326
C-O	CC([O])=O + [CH2]C(=O)C=CCCO	3.520
C-C	[CH2]OC(C)=O + O=[C]C=CCCO	3.541
C-C	CC(=O)OC[C]=O + [CH]=CCCO	4.223
C-C	[CH]=CC(=O)COC(C)=O + [CH2]CO	4.436
C-C	[CH2]C=CC(=O)COC(C)=O + [CH2]O	3.066
C-O	[CH2]CC=CC(=O)COC(C)=O + [OH]	4.147
C-H	[CH2]C(=O)OCC(=O)C=CCCO + [H]	4.284
C-H	CC(=O)O[CH]C(=O)C=CCCO + [H]	3.943
C-H	CC(=O)OCC(=O)[C]=CCCO + [H]	4.715
C-H	CC(=O)OCC(=O)C=[C]CCO + [H]	4.631
C-H	CC(=O)OCC(=O)C=C[CH]CO + [H]	3.676
C-H	CC(=O)OCC(=O)C=CC[CH]O + [H]	4.014
O-H	CC(=O)OCC(=O)C=CCC[O] + [H]	4.601

ONc1cccnc1

bond	radicals formed	bond dissociation enthalpy (eV)
N-O	[OH] + [NH]c1cccnc1	2.170
C-N	[NH]O + [c]1cccnc1	3.654
O-H	[O]Nc1cccnc1 + [H]	3.119
N-H	O[N]c1cccnc1 + [H]	3.213
C-H	ONc1[c]ccnc1 + [H]	4.899
C-H	ONc1c[c]cnc1 + [H]	4.899
C-H	ONc1cc[c]nc1 + [H]	4.703
C-H	ONc1[c]nccc1 + [H]	4.603

CC(=O)OCC(N)CCl

bond	radicals formed	bond dissociation enthalpy (eV)
C-C	[CH3] + NC(CCl)CO[C]=O	4.105
C-O	C[C]=O + NC(C[O])CCl	4.316
C-O	CC([O])=O + [CH2]C(N)CCl	3.860
C-C	[CH2]OC(C)=O + N[CH]CCl	3.479
C-N	CC(=O)OC[CH]CCl + [NH2]	3.771
C-C	CC(=O)OC[CH]N + [CH2]Cl	3.456
C-Cl	[CH2]C(N)COC(C)=O + [Cl]	3.713
C-H	[CH2]C(=O)OCC(N)CCl + [H]	4.282
C-H	CC(=O)O[CH]C(N)CCl + [H]	4.310
C-H	CC(=O)OC[C](N)CCl + [H]	3.748
N-H	CC(=O)OCC([NH])CCl + [H]	4.423
C-H	CC(=O)OCC(N)[CH]Cl + [H]	4.275

N#Cc1cc(C#N)ncn1

bond	radicals formed	bond dissociation enthalpy (eV)
C-C	[C]#N + N#Cc1c[c]ncn1	5.297
C-H	N#Cc1[c]c(C#N)ncn1 + [H]	5.080
C-H	N#Cc1cc(C#N)n[c]n1 + [H]	4.807

COC(=O)COc1cccc(C(C)=O)c1

bond	radicals formed	bond dissociation enthalpy (eV)
C-O	[CH3] + CC(=O)c1cccc(OCC([O])=O)c1	3.887
C-O	C[O] + CC(=O)c1cccc(OC[C]=O)c1	4.342
C-C	CO[C]=O + [CH2]Oc1cccc(C(C)=O)c1	3.858
C-O	[CH2]C(=O)OC + CC(=O)c1cccc([O])c1	2.652
C-O	COC(=O)C[O] + CC(=O)c1c[c]ccc1	4.483
C-C	COC(=O)COc1c[c]ccc1 + C[C]=O	4.277
C-C	COC(=O)COc1cccc([C]=O)c1 + [CH3]	3.701
C-H	[CH2]OC(=O)COc1cccc(C(C)=O)c1 + [H]	4.335
C-H	COC(=O)[CH]Oc1cccc(C(C)=O)c1 + [H]	3.920
C-H	COC(=O)COc1[c]ccc(C(C)=O)c1 + [H]	4.932
C-H	COC(=O)COc1c[c]cc(C(C)=O)c1 + [H]	4.898
C-H	COC(=O)COc1cc[c]c(C(C)=O)c1 + [H]	4.898
C-H	[CH2]C(=O)c1cccc(OCC(=O)OC)c1 + [H]	4.194
C-H	COC(=O)COc1[c]c(C(C)=O)ccc1 + [H]	4.870

BrCCCC1CO1

bond	radicals formed	bond dissociation enthalpy (eV)
C-Br	[Br] + [CH2]CCC1CO1	3.105
C-C	[CH2]Br + [CH2]CC1CO1	3.917
C-C	[CH2]CBr + [CH2]C1CO1	3.710
C-C	[CH2]CCBr + [CH]1CO1	4.190
C-H	Br[CH]CCC1CO1 + [H]	4.284
C-H	BrC[CH]CC1CO1 + [H]	4.196
C-H	BrCC[CH]C1CO1 + [H]	4.207
C-H	BrCCC[C]1CO1 + [H]	4.442
C-H	BrCCCC1[CH]O1 + [H]	4.510

CC(C)c1ccccc1C(=O)O

bond	radicals formed	bond dissociation enthalpy (eV)
C-C	[CH3] + C[CH]c1ccccc1C(=O)O	3.287
C-C	C[CH]C + O=C(O)c1[c]cccc1	4.284
C-C	CC(C)c1[c]cccc1 + O=[C]O	4.472
C-O	CC(C)c1ccccc1[C]=O + [OH]	4.635
C-H	[CH2]C(C)c1ccccc1C(=O)O + [H]	4.421
C-H	C[C](C)c1ccccc1C(=O)O + [H]	3.871
C-H	CC(C)c1[c]cccc1C(=O)O + [H]	4.838
C-H	CC(C)c1c[c]ccc1C(=O)O + [H]	4.875
C-H	CC(C)c1cc[c]cc1C(=O)O + [H]	4.912
C-H	CC(C)c1ccc[c]c1C(=O)O + [H]	4.900
O-H	CC(C)c1ccccc1C([O])=O + [H]	4.679